Computed bond dissociation enthalpies of CC(=S)C#N (gas phase, 298.15 K, from a machine-learned potential, ±0.4 kcal/mol)

bond	radicals formed	bond dissociation enthalpy (kcal/mol)
C-C	[CH3] + N#C[C]=S	82.9
C-H	[CH2]C(=S)C#N + [H]	83.2
C-C	C[C]=S + [C]#N	109.0